**Geometry of ONC[C@H]1NCO[C@H]2CC[C@@H]3CCC[C@H]3[C@@H]12, C12H22N2O2 (calculated, isolated molecules, Å, at the energy minimum)**

Rotational constants (GHz): 0.811, 0.405, 0.319

38
ONC[C@H]1NCO[C@H]2CC[C@@H]3CCC[C@H]3[C@@H]12 C12H22N2O2
O -3.68 2.15 -1.48
N -3.75 0.78 -1.04
C -2.41 0.22 -1.15
C -1.40 0.95 -0.27
N -1.71 0.72 1.15
C -0.90 1.58 1.96
O 0.49 1.43 1.75
C 0.86 1.67 0.39
C 2.36 1.44 0.30
C 2.76 0.02 0.74
C 1.62 -0.98 0.57
C 2.03 -2.43 0.30
C 0.83 -3.07 -0.44
C -0.16 -1.91 -0.70
C 0.71 -0.66 -0.63
C 0.09 0.76 -0.59
H -4.35 2.18 -2.18
H -3.95 0.87 -0.05
H -2.50 -0.82 -0.86
H -2.10 0.26 -2.19
H -1.59 2.01 -0.43
H -1.51 -0.25 1.39
H -1.06 1.37 3.01
H -1.19 2.61 1.74
H 0.62 2.71 0.14
H 2.88 2.19 0.89
H 2.64 1.60 -0.75
H 3.62 -0.31 0.16
H 3.07 0.03 1.78
H 0.99 -0.95 1.47
H 2.91 -2.44 -0.34
H 2.29 -2.96 1.22
H 0.36 -3.86 0.15
H 1.15 -3.51 -1.38
H -0.91 -1.89 0.09
H -0.69 -2.02 -1.65
H 1.37 -0.68 -1.51
H 0.23 1.20 -1.58